# Computed enthalpies of isomers (isolated molecules, 298.15 K)

## C14H20N2O2 (±1.2 kJ/mol)

isomer: enthalpy above the lowest of these (kJ/mol)
c1onc2c1C[C@H]1CC[C@H](N[C@@H]3CCCCO3)[C@@H]21: 0
c1onc2c1C[C@H]1CC[C@H](N[C@H]3CCCCO3)[C@@H]21: 5
c1onc2c1C[C@H]1CC[C@H](N[C@H]3CCCCO3)[C@H]21: 42
c1onc2c1C[C@H]1CC[C@@H](N[C@H]3CCCCO3)[C@H]21: 56

## C16H23NO4S (±1.3 kJ/mol)

C[C@H](c1ccccc1)[C@H]1CC[C@H](C(=O)O)[C@@](N)(S(C)(=O)=O)C1: 0
C[C@H](c1ccccc1)[C@@H]1CC[C@@H](C(=O)O)[C@](N)(S(C)(=O)=O)C1: 0
C[C@H](c1ccccc1)[C@@H]1CC[C@H](C(=O)O)[C@](N)(S(C)(=O)=O)C1: 10
C[C@H](c1ccccc1)[C@H]1CC[C@@H](C(=O)O)[C@](N)(S(C)(=O)=O)C1: 10

## C4H7BClN (±1.4 kJ/mol)

N#CCBCCCl: 0
N#CCCBCCl: 9

## C12H13N5O2 (±3 kJ/mol)

CNc1ccc(C(C)=O)cc1C(=O)Nc1cn[nH]n1: 0
N[C@H]1C[C@@]1(NCc1cc2ncncc2cn1)C(=O)O: 25
O=C(Nc1nnco1)[C@H]1CCc2ccncc2NC1: 52
O=C(Nc1cccc2ncnnc12)N1CCCOC1: 53
CCOc1c(NNC(N)=O)c2ccccc2n1C#N: 92
C=Cn1nnnc1C(=O)Nc1c(O)cccc1CC: 103
NN[C@H]1Cc2[nH]ccc2N1C(=O)Oc1cccnc1: 114
OCCc1c[nH]c(/N=N/c2ccnc3c2CCO3)n1: 123
C=C/C(=N\c1ccc(O)c(CCO)c1)c1nnn[nH]1: 189
CC(=O)Nc1cncc([C@H](NO)c2ccnnc2)c1: 220
C(=C\N1CC[C@H](Oc2nnno2)C1)/c1cccnc1: 291
C[C@](c1ccccc1)(c1cncnn1)[C@@H](N)[N+](=O)[O-]: 347